Computed isomers (gas phase, 298.15 K)

C7H8O2 (±0.018 eV)

isomer: enthalpy above the lowest of these (eV)
- OCc1ccccc1O: 0.000
- COC(=O)C1C=CC=C1: 0.830
- C=Cc1ccc(CO)o1: 1.222
- O=C/C=C/C=C/C=C/O: 1.560
- C=CC#CCOC(C)=O: 2.026
- C=C/C=C/C(=O)[C@H]1CO1: 2.361
- C#C[C@H]1C[C@H]1OC(C)=O: 2.363
- C#CCC(=O)/C=C/CO: 2.607
- C#CCC(O)(O)CC#C: 3.193
- C#CC(=C)CO/C=C\O: 3.424
- C#C[C@H](/C=C\O)OC=C: 3.478
- CC#C[C@H]1O[C@H]1[C@@H]1CO1: 4.104

C10H15NS (±0.02 eV)

- CC(C)(C)[C@H]1CCc2ncsc21: 0.000
- C[C@H]1CC[C@@H](Nc2cccs2)C1: 0.401
- CC(C)(C)c1csc(C2CC2)n1: 0.559
- CC(C)(C)c1nc(C2CC2)cs1: 0.587
- C[C@H]1[C@H](C#N)[C@H]2S[C@H](C)CC[C@@H]12: 0.683
- CN(c1ccsc1)C1CCCC1: 0.746
- C#C[C@H]1C[C@H]2SCC[C@H]2[C@@H](C)N1: 1.712
- C#C[C@H]1SCC[C@@H]1C(=C)CNC: 2.729

C15H28BClO3Si (±0.013 eV)

- C[Si](C)(C)[C@]12CCC[C@@H](B(O)O)[C@H]1[C@H](Cl)CCC[C@H]2C=O: 0.000
- C[Si](C)(C)[C@]12CCC[C@H](B(O)O)[C@@H]1[C@@H](Cl)CCC[C@@H]2C=O: 0.191
- C[Si](C)(C)[C@]12CCC[C@H](B(O)O)[C@@H]1[C@H](Cl)CCC[C@@H]2C=O: 0.354
- C[Si](C)(C)[C@]12CCC[C@H](B(O)O)[C@@H]1[C@H](Cl)CCC[C@H]2C=O: 0.405

C12H10Cl2 (±0.03 eV)

- Clc1ccc([C@@H]2C=C[C@H](Cl)C=C2)cc1: 0.000
- Cl/C=C/C=C/C=C/c1ccc(Cl)cc1: 0.494

C12H20N6O2S2 (±0.04 eV)

- CS[C@]1(NO)C[C@@H](C(=O)[C@@H](CS)Nc2ccncn2)NCN1: 0.000
- C=C(CS(=O)(=O)c1nn[nH]n1)N[C@]12CCCN[C@@H]1SCCC2: 0.755
- CN[C@]1(N(C)C)c2nnsc2[C@](CCO)(OC#N)N[C@@H]1SC: 0.911

C10H12BN5O3 (±0.04 eV)

- Cc1ccc(B(O)O)cc1NC(=O)Nc1nc[nH]n1: 0.000
- COB(O)c1n[nH]cc1CNC(=O)c1ccnnc1: 2.459

C9H12O3 (±0.01 eV)

- C=CCC(=O)/C=C/COC(C)=O: 0.000
- C=CCC(=O)/C=C\COC(C)=O: 0.038

C10H10O3S (±0.01 eV)

- O=C(/C=C(\O)c1cccs1)C[C@H]1CO1: 0.000
- O=C(/C=C(/O)c1cccs1)C[C@H]1CO1: 0.616